**Isomers, calculated (isolated molecules, 298.15 K)**

C8H14OS (±0.8 kJ/mol):

isomer: relative enthalpy (kJ/mol)
- C1CC[C@@H]2SCC[C@@H]2OC1: 0.0
- C1CC[C@@H]2SCC[C@H]2OC1: 4.6

C5H6F2OS (±1.7 kJ/mol):

- CC(=O)CC(=S)C(F)F: 0.0
- CSCC(=C=O)C(F)F: 29.5